# Enthalpies of isomers of C9H10BrN, computed (gas phase, 298.15 K, machine-learned potential, ±0.009 eV)

isomer,ΔH relative to the lowest isomer listed (eV)
C/C(Br)=C/c1ccc(N)cc1,0.000
C/C(Br)=C\c1ccc(N)cc1,0.059